Computed deprotonation enthalpies of N#CCNC(=O)CF (isolated molecules, 298.15 K, machine-learned potential, ±0.5 kcal/mol)

{"ion_formed": "N#CC[N-]C(=O)CF", "atom": "N", "deprotonation_enthalpy_kcal_per_mol": 341.2}
{"ion_formed": "N#C[CH-]NC(=O)CF", "atom": "C", "deprotonation_enthalpy_kcal_per_mol": 359.9}
{"ion_formed": "N#CCNC(=O)[CH-]F", "atom": "C", "deprotonation_enthalpy_kcal_per_mol": 364.4}